Bond dissociation enthalpies (computed, gas phase, 298.15 K, ±0.02 eV)

FC1CCCCS1

| bond | radicals formed | bond dissociation enthalpy (eV) |
| --- | --- | --- |
| C-H | FC1CCC[CH]S1 + [H] (hydrogen atom) | 4.091 |
| C-H | F[C]1CCCCS1 + [H] (hydrogen atom) | 4.169 |
| C-H | FC1CC[CH]CS1 + [H] (hydrogen atom) | 4.269 |
| C-H | FC1[CH]CCCS1 + [H] (hydrogen atom) | 4.305 |
| C-H | FC1C[CH]CCS1 + [H] (hydrogen atom) | 4.323 |
| C-F | [F] (fluorine atom) + [CH]1CCCCS1 | 4.681 |

CC(C)(CO)C1CC1

| bond | radicals formed | bond dissociation enthalpy (eV) |
| --- | --- | --- |
| C-C | C[C](C)C1CC1 + [CH2]O | 3.588 |
| C-C | [CH3] (methyl radical) + C[C](CO)C1CC1 | 3.728 |
| C-H | CC(C)([CH]O)C1CC1 + [H] (hydrogen atom) | 4.142 |
| C-O | [CH2]C(C)(C)C1CC1 + [OH] (hydroxyl radical) | 4.160 |
| C-C | C[C](C)CO + [CH]1CC1 | 4.166 |
| C-H | [CH2]C(C)(CO)C1CC1 + [H] (hydrogen atom) | 4.452 |
| O-H | CC(C)(C[O])C1CC1 + [H] (hydrogen atom) | 4.548 |
| C-H | CC(C)(CO)[C]1CC1 + [H] (hydrogen atom) | 4.571 |
| C-H | CC(C)(CO)C1[CH]C1 + [H] (hydrogen atom) | 4.700 |

CCCN=O

| bond | radicals formed | bond dissociation enthalpy (eV) |
| --- | --- | --- |
| C-N | [CH2]CC + [N]=O | 1.740 |
| C-C | [CH2]C (ethyl radical) + [CH2]N=O | 2.587 |
| C-H | CC[CH]N=O + [H] (hydrogen atom) | 2.994 |
| C-C | [CH3] (methyl radical) + [CH2]CN=O | 3.838 |
| C-H | C[CH]CN=O + [H] (hydrogen atom) | 4.213 |
| C-H | [CH2]CCN=O + [H] (hydrogen atom) | 4.408 |

CC(=O)CCC(N)C#N

| bond | radicals formed | bond dissociation enthalpy (eV) |
| --- | --- | --- |
| C-C | [CH2]CC(C)=O + N#C[CH]N | 3.265 |
| C-N | CC(=O)CC[CH]C#N + [NH2] (amino radical) | 3.400 |
| C-H | CC(=O)CC[C](N)C#N + [H] (hydrogen atom) | 3.518 |
| C-C | C[C]=O (acetyl radical) + [CH2]CC(N)C#N | 3.665 |
| C-C | [CH3] (methyl radical) + N#CC(N)CC[C]=O | 3.712 |
| C-C | [CH2]C(C)=O + [CH2]C(N)C#N | 3.765 |
| C-H | CC(=O)[CH]CC(N)C#N + [H] (hydrogen atom) | 4.038 |
| C-H | [CH2]C(=O)CCC(N)C#N + [H] (hydrogen atom) | 4.222 |
| C-H | CC(=O)C[CH]C(N)C#N + [H] (hydrogen atom) | 4.361 |
| N-H | CC(=O)CCC([NH])C#N + [H] (hydrogen atom) | 4.438 |
| C-C | CC(=O)CC[CH]N + [C]#N | 4.863 |